Bond lengths and angles (calculated, isolated molecules, atoms numbered as in the SMILES, hydrogens last)

CC(=O)C(C)(O)O

bond   length (Å)
C1-C2  1.498
C2=O3  1.213
C2-C4  1.543
C4-C5  1.511
C4-O6  1.388
C4-O7  1.419

angle     value (degrees)
C1-C2-O3  123.2
C1-C2-C4  117.9
O3-C2-C4  118.9
C2-C4-C5  112.7
C2-C4-O6  108.5
C2-C4-O7  106.8
C5-C4-O6  110.8
C5-C4-O7  107.6
O6-C4-O7  110.4

CC(=O)C(O)(O)CB(O)O

bond    length (Å)
C1-C2   1.496
C2=O3   1.210
C2-C4   1.544
C4-O5   1.401
C4-O6   1.410
C4-C7   1.519
C7-B8   1.585
B8-O9   1.356
B8-O10  1.362

angle      value (degrees)
C1-C2-O3   123.6
C1-C2-C4   118.1
O3-C2-C4   118.3
C2-C4-O5   108.6
C2-C4-O6   102.4
C2-C4-C7   114.0
O5-C4-O6   111.3
O5-C4-C7   108.2
O6-C4-C7   112.3
C4-C7-B8   115.2
C7-B8-O9   122.3
C7-B8-O10  118.0
O9-B8-O10  119.6

CC(=O)C(O)(O)CBr

bond    length (Å)
C1-C2   1.495
C2=O3   1.211
C2-C4   1.545
C4-O5   1.379
C4-O6   1.419
C4-C7   1.516
C7-Br8  1.935

angle      value (degrees)
C1-C2-O3   123.9
C1-C2-C4   117.9
O3-C2-C4   118.1
C2-C4-O5   109.1
C2-C4-O6   106.9
C2-C4-C7   113.9
O5-C4-O6   110.6
O5-C4-C7   111.0
O6-C4-C7   105.2
C4-C7-Br8  111.2

CC(=O)C(O)(O)CC(C)C

bond    length (Å)
C1-C2   1.497
C2=O3   1.214
C2-C4   1.543
C4-O5   1.387
C4-O6   1.423
C4-C7   1.520
C7-C8   1.527
C8-C9   1.525
C8-C10  1.525

angle      value (degrees)
C1-C2-O3   123.0
C1-C2-C4   118.2
O3-C2-C4   118.7
C2-C4-O5   108.5
C2-C4-O6   104.9
C2-C4-C7   115.7
O5-C4-O6   110.5
O5-C4-C7   111.0
O6-C4-C7   106.0
C4-C7-C8   116.3
C7-C8-C9   113.6
C7-C8-C10  109.0
C9-C8-C10  109.8